## Reaction thermochemistry, calculated (isolated molecules, 298.15 K, ±0.6 kcal/mol)

reaction: ΔH (kcal/mol), Gibbs energy of reaction (kcal/mol), log10 K
[N-]=[N+]=NC(=O)CC1CC1 + hydrogen ([H][H]) → NC(=O)CC1CC1 + nitrogen (N#N): -82.3, -85.0, 62.3
[N-]=[N+]=NC(=O)CC1CC1 → O=C=NCC1CC1 + nitrogen (N#N): -54.7, -65.6, 48.0
[N-]=[N+]=NC(=O)CC1CC1 + hydrogen ([H][H]) → CCCCC(=O)N=[N+]=[N-]: -36.8, -28.9, 21.2
[N-]=[N+]=NC(=O)CC1CC1 + methane (C) → ethylcyclopropane (CCC1CC1) + [N-]=[N+]=NC=O: 10.2, 8.4, -6.2
[N-]=[N+]=NC(=O)CC1CC1 + hydrogen ([H][H]) → CC(C)CC(=O)N=[N+]=[N-]: -38.4, -30.2, 22.2
[N-]=[N+]=NC(=O)CC1CC1 + chlorine (ClCl) → [N-]=[N+]=NC(=O)CC1(Cl)CC1 + hydrogen chloride (Cl): -28.5, -27.6, 20.2
[N-]=[N+]=NC(=O)CC1CC1 + acetylene (C#C) → O=C(CC1CC1)n1ccnn1: -60.4, -47.5, 34.8
[N-]=[N+]=NC(=O)CC1CC1 + methane (C) → CC(=O)N=[N+]=[N-] + methylcyclopropane (CC1CC1): 2.4, 0.2, -0.1